Conformers of C=C(/C=C/OC(F)(F)F)CN, computed (gas phase, atoms numbered as in the SMILES, hydrogens last, ±0.4 kJ/mol)

| conformer | shape | ΔE (kJ/mol) |
| --- | --- | --- |
| 1 | C1-C2-C3-C4 175°; C3-C4-O5-C6 176°; C4-O5-C6-F7 61°; C1-C2-C10-N11 -120°; C2-C10-N11-H18 177° | 0.00 |
| 2 | C1-C2-C3-C4 180°; C3-C4-O5-C6 179°; C4-O5-C6-F7 -180°; C1-C2-C10-N11 0°; C2-C10-N11-H18 59° | 1.89 |
| 3 | C1-C2-C3-C4 177°; C3-C4-O5-C6 180°; C4-O5-C6-F7 -61°; C1-C2-C10-N11 5°; C2-C10-N11-H18 -173° | 3.13 |
| 4 | C1-C2-C3-C4 -174°; C3-C4-O5-C6 178°; C4-O5-C6-F7 -180°; C1-C2-C10-N11 -107°; C2-C10-N11-H18 -56° | 3.81 |
| 5 | C1-C2-C3-C4 -177°; C3-C4-O5-C6 -1°; C4-O5-C6-F7 -180°; C1-C2-C10-N11 119°; C2-C10-N11-H18 -59° | 6.39 |